Tautomers, calculated (gas phase, 298.15 K, ±2 kJ/mol):

tautomer A: tautomer B, ΔH (A to B) (kJ/mol), ΔG (A to B) (kJ/mol)
COC(O)=C1CCCC1C(C)C: COC(=O)C1CCCC1C(C)C, -115.8, -113.7